Geometry (computed, isolated molecules, Å, at the energy minimum)

CC(C)/C=C/C=C/C(N)=O, C8H13NO:

Rotational constants (GHz): 4.389, 0.381, 0.379

23
CC(C)/C=C/C=C/C(N)=O
C 2.24 -1.90 1.62
C 0.75 -1.84 1.26
C -0.10 -2.29 2.45
C 0.37 -0.45 0.84
C -0.11 -0.12 -0.36
C -0.46 1.24 -0.72
C -0.93 1.60 -1.92
C -1.26 3.02 -2.20
N -1.73 3.26 -3.45
O -1.11 3.92 -1.38
H 2.86 -1.61 0.78
H 2.45 -1.23 2.45
H 2.52 -2.91 1.93
H 0.57 -2.51 0.42
H 0.04 -1.62 3.30
H 0.17 -3.30 2.76
H -1.16 -2.28 2.19
H 0.51 0.33 1.59
H -0.25 -0.89 -1.11
H -0.33 2.02 0.02
H -1.08 0.87 -2.70
H -2.02 4.19 -3.68
H -1.93 2.51 -4.09

[N-]=[N+]=CC(=O)CC1CC1, C6H8N2O:

Rotational constants (GHz): 2.992, 0.961, 0.776

17
[N-]=[N+]=CC(=O)CC1CC1
N 1.91 -2.17 -2.39
N 1.02 -2.36 -1.72
C -0.01 -2.55 -0.94
C -0.40 -1.51 0.01
O -1.36 -1.68 0.73
C 0.46 -0.26 0.06
C -0.14 0.80 0.94
C -1.09 1.79 0.35
C 0.29 2.23 0.75
H -0.54 -3.48 -1.04
H 0.59 0.13 -0.95
H 1.45 -0.55 0.41
H -0.34 0.49 1.96
H -1.30 1.70 -0.71
H -1.92 2.12 0.95
H 0.39 2.85 1.62
H 1.00 2.44 -0.04

[SiH3]/C=C/c1ccncc1, C7H9NSi:

Rotational constants (GHz): 5.164, 0.575, 0.521

18
[SiH3]/C=C/c1ccncc1
Si 3.39 1.09 -0.16
C 1.82 0.15 0.13
C 0.62 0.62 -0.22
C -0.68 -0.05 -0.04
C -0.83 -1.28 0.59
C -2.09 -1.84 0.71
N -3.21 -1.26 0.25
C -3.06 -0.08 -0.36
C -1.84 0.56 -0.52
H 4.31 0.31 -1.01
H 3.05 2.36 -0.83
H 4.07 1.37 1.12
H 1.87 -0.83 0.60
H 0.55 1.60 -0.70
H 0.02 -1.81 0.99
H -2.22 -2.79 1.20
H -3.97 0.38 -0.73
H -1.79 1.51 -1.02